**Effects of one substituent, computed (gas phase, 298.15 K, ±0.02 eV)**

Bond dissociation enthalpy

substituent: molecule, product, bond dissociation enthalpy (eV)
- methoxy: COc1nccc(Br)n1, COc1nc[c]c(Br)n1 + [H], 5.076
- benzyl: Brc1ccnc(Cc2ccccc2)n1, Brc1[c]cnc(Cc2ccccc2)n1 + [H], 5.021
- acetamido: CC(=O)Nc1nccc(Br)n1, CC(=O)Nc1nc[c]c(Br)n1 + [H], 5.077
- ethynyl: C#Cc1nccc(Br)n1, C#Cc1nc[c]c(Br)n1 + [H], 5.026
- tert-butyl: CC(C)(C)c1nccc(Br)n1, CC(C)(C)c1nc[c]c(Br)n1 + [H], 5.019
- chloro: Clc1nccc(Br)n1, Clc1nc[c]c(Br)n1 + [H], 5.055
- carboxymethyl: O=C(O)Cc1nccc(Br)n1, O=C(O)Cc1nc[c]c(Br)n1 + [H], 5.024
- methyl: Cc1nccc(Br)n1, Cc1nc[c]c(Br)n1 + [H], 5.022
- vinyl: C=Cc1nccc(Br)n1, C=Cc1nc[c]c(Br)n1 + [H], 5.027
- isopropyl: CC(C)c1nccc(Br)n1, CC(C)c1nc[c]c(Br)n1 + [H], 5.018
- nitro: O=[N+]([O-])c1nccc(Br)n1, O=[N+]([O-])c1nc[c]c(Br)n1 + [H], 5.063
- allyl: C=CCc1nccc(Br)n1, C=CCc1nc[c]c(Br)n1 + [H], 5.021
- carboxy: O=C(O)c1nccc(Br)n1, O=C(O)c1nc[c]c(Br)n1 + [H], 5.043
- H: Brc1ccncn1, Brc1[c]cncn1 + [H], 5.003
- aminomethyl: NCc1nccc(Br)n1, NCc1nc[c]c(Br)n1 + [H], 5.025
- cyano: N#Cc1nccc(Br)n1, N#Cc1nc[c]c(Br)n1 + [H], 5.039
- acetoxy: CC(=O)Oc1nccc(Br)n1, CC(=O)Oc1nc[c]c(Br)n1 + [H], 5.060
- cyanomethyl: N#CCc1nccc(Br)n1, N#CCc1nc[c]c(Br)n1 + [H], 5.036
- ethyl: CCc1nccc(Br)n1, CCc1nc[c]c(Br)n1 + [H], 5.020

Deprotonation enthalpy

substituent: molecule, product, deprotonation enthalpy (eV)
- 2-furyl: CC(O)c1ccco1, CC([O-])c1ccco1, 16.000
- 2-hydroxyethyl: CC(O)CCO, CC([O-])CCO, 15.594
- trifluoromethyl: CC(O)C(F)(F)F, CC([O-])C(F)(F)F, 15.695
- vinyl: C=CC(C)O, C=CC(C)[O-], 16.182
- difluoromethyl: CC(O)C(F)F, CC([O-])C(F)F, 15.880
- carbamoyl: CC(O)C(N)=O, CC([O-])C(N)=O, 15.617
- fluoromethyl: CC(O)CF, CC([O-])CF, 16.046
- silyl: CC(O)[SiH3], CC([O-])[SiH3], 15.934
- hydroxy: CC(O)O, CC([O-])O, 15.861
- isopropyl: CC(C)C(C)O, CC(C)C(C)[O-], 16.221
- cyclobutyl: CC(O)C1CCC1, CC([O-])C1CCC1, 16.195
- chloromethyl: CC(O)CCl, CC([O-])CCl, 15.876
- propargyl: C#CCC(C)O, C#CCC(C)[O-], 16.073
- cyclopropyl: CC(O)C1CC1, CC([O-])C1CC1, 16.208
- tert-butyl: CC(O)C(C)(C)C, CC([O-])C(C)(C)C, 16.159
- 4-pyridyl: CC(O)c1ccncc1, CC([O-])c1ccncc1, 15.743
- fluoro: CC(O)F, CC([O-])F, 15.574
- aminomethyl: CC(O)CN, CC([O-])CN, 16.137
- cyano: CC(O)C#N, CC([O-])C#N, 15.470
- hydroxymethyl: CC(O)CO, CC([O-])CO, 15.767

Hydrolysis of the C(=O)-N bond with O

substituent: molecule, product, reaction enthalpy (eV)
- peroxycarboxy: O=C(CC(=O)OO)NCCO, NCCO + O=C(O)CC(=O)OO, 0.395
- bromo: O=C(CBr)NCCO, NCCO + O=C(O)CBr, 0.422
- hydroperoxy: O=C(COO)NCCO, NCCO + O=C(O)COO, 0.310
- H: CC(=O)NCCO, CC(=O)O + NCCO, 0.241
- methoxy: COCC(=O)NCCO, COCC(=O)O + NCCO, 0.425
- nitro: O=C(C[N+](=O)[O-])NCCO, NCCO + O=C(O)C[N+](=O)[O-], 0.401
- hydroxymethyl: O=C(CCO)NCCO, NCCO + O=C(O)CCO, 0.251
- cyclopropyl: O=C(CC1CC1)NCCO, NCCO + O=C(O)CC1CC1, 0.294
- amino: NCC(=O)NCCO, NCC(=O)O + NCCO, 0.343
- mercapto: O=C(CS)NCCO, NCCO + O=C(O)CS, 0.373
- methyl: CCC(=O)NCCO, CCC(=O)O + NCCO, 0.235
- carboxy: O=C(O)CC(=O)NCCO, NCCO + O=C(O)CC(=O)O, 0.403
- ethynyl: C#CCC(=O)NCCO, C#CCC(=O)O + NCCO, 0.408
- dimethylphosphoryl: CP(C)(=O)CC(=O)NCCO, CP(C)(=O)CC(=O)O + NCCO, 0.506
- benzyl: O=C(CCc1ccccc1)NCCO, NCCO + O=C(O)CCc1ccccc1, 0.370
- methylsulfonyl: CS(=O)(=O)CC(=O)NCCO, CS(=O)(=O)CC(=O)O + NCCO, 0.507
- aminomethyl: NCCC(=O)NCCO, NCCC(=O)O + NCCO, 0.256
- oxiranyl: O=C(CC1CO1)NCCO, NCCO + O=C(O)CC1CO1, 0.387
- methoxycarbonyl: COC(=O)CC(=O)NCCO, COC(=O)CC(=O)O + NCCO, 0.394
- trifluoromethyl: O=C(CC(F)(F)F)NCCO, NCCO + O=C(O)CC(F)(F)F, 0.319